Conformers (calculated, gas phase, atoms numbered as in the SMILES, hydrogens last, from a machine-learned potential, ±0.1 kcal/mol)

CCC=C=CCC:

| conformer | shape | ΔE (kcal/mol) |
| --- | --- | --- |
| 1 | C1-C2-C3-C4 118°; C4-C5-C6-C7 0° | 0.00 |
| 2 | C1-C2-C3-C4 117°; C4-C5-C6-C7 117° | 0.33 |
| 3 | C1-C2-C3-C4 -119°; C4-C5-C6-C7 118° | 0.35 |
| 4 | C1-C2-C3-C4 116°; C4-C5-C6-C7 116° | 0.39 |

CC[C@@]12CC[C@@H](CCO)N(C#N)[C@@H]1CCS2:

| conformer | shape | ΔE (kcal/mol) |
| --- | --- | --- |
| 1 | C1-C2-C3-C4 57°; C5-C6-C7-C8 -57°; C6-C7-C8-O9 -54°; C7-C8-O9-H31 -174° | 0.00 |
| 2 | C1-C2-C3-C4 -172°; C5-C6-C7-C8 -57°; C6-C7-C8-O9 -55°; C7-C8-O9-H31 -174° | 0.46 |
| 3 | C1-C2-C3-C4 57°; C5-C6-C7-C8 -81°; C6-C7-C8-O9 66°; C7-C8-O9-H31 175° | 0.79 |
| 4 | C1-C2-C3-C4 -172°; C5-C6-C7-C8 61°; C6-C7-C8-O9 175°; C7-C8-O9-H31 -70° | 1.02 |
| 5 | C1-C2-C3-C4 57°; C5-C6-C7-C8 50°; C6-C7-C8-O9 62°; C7-C8-O9-H31 -39°; hydrogen bond O9-H···N10 2.16 Å | 1.31 |